Computed positions (Å) and forces (eV/Å, ±0.009), distorted molecules. Atoms in the order of the SMILES, hydrogens last

**N[C@@](O)(CBr)c1cccs1**

Energy above the relaxed shape: 4.416 eV

{"atoms": ["N", "C", "O", "C", "Br", "C", "C", "C", "C", "S", "H", "H", "H", "H", "H", "H", "H", "H"],
 "positions": [[-1.158, 0.533, 1.551], [0.107, 0.442, 0.882], [0.79, 1.706, 0.804], [0.956, -0.539, 1.623], [1.196, -0.188, 3.586], [-0.209, 0.209, -0.622], [-0.91, -0.669, -1.08], [-0.691, -1.112, -2.482], [0.314, -0.151, -2.909], [1.149, 0.585, -1.663], [-1.771, 1.357, 1.02], [-1.141, 0.749, 2.345], [1.097, 2.046, 1.752], [1.914, -0.557, 1.014], [0.61, -1.523, 1.606], [-1.645, -1.19, -0.487], [-1.244, -1.578, -3.086], [0.656, -0.19, -3.881]],
 "forces": [[-3.247, -1.033, -17.152], [-1.946, 2.295, 0.256], [1.238, 1.262, 2.955], [2.412, 0.209, -1.3], [0.033, 0.142, -1.344], [8.646, 5.586, 5.808], [-7.431, -9.151, -5.028], [6.109, 8.507, 5.421], [-1.812, -4.177, 0.678], [-0.658, 1.497, -0.118], [2.064, -2.945, 1.767], [0.808, 3.904, 15.265], [-1.077, -1.435, -2.872], [-0.526, 0.139, 1.525], [-0.973, -1.379, 0.027], [-0.209, 0.081, 0.254], [-4.352, -3.853, -4.316], [0.924, 0.35, -1.824]]}

**COc1ccc(C(O)(O)Cc2ccncc2)cc1**

Energy above the relaxed shape: 0.544 eV

{"atoms": ["C", "O", "C", "C", "C", "C", "C", "O", "O", "C", "C", "C", "C", "N", "C", "C", "C", "C", "H", "H", "H", "H", "H", "H", "H", "H", "H", "H", "H", "H", "H", "H", "H"],
 "positions": [[2.616, 5.096, 0.895], [2.233, 4.435, -0.325], [1.501, 3.327, -0.171], [1.091, 2.819, 1.056], [0.315, 1.617, 1.044], [-0.06, 0.976, -0.142], [-0.853, -0.364, -0.125], [-1.456, -0.426, 1.122], [-1.773, -0.317, -1.149], [0.058, -1.551, -0.384], [-0.651, -2.841, -0.257], [-1.38, -3.405, -1.334], [-2.065, -4.538, -1.144], [-2.013, -5.216, 0.001], [-1.311, -4.739, 0.986], [-0.613, -3.534, 0.931], [0.377, 1.499, -1.356], [1.11, 2.691, -1.367], [3.189, 6.003, 0.579], [3.232, 4.471, 1.481], [1.705, 5.418, 1.437], [1.367, 3.269, 1.978], [0.032, 1.189, 1.989], [-1.909, -1.277, 1.147], [-2.396, 0.457, -1.024], [0.486, -1.382, -1.387], [0.894, -1.437, 0.338], [-1.453, -2.832, -2.25], [-2.584, -5.03, -1.898], [-1.271, -5.28, 1.978], [-0.035, -3.164, 1.768], [0.089, 1.034, -2.262], [1.435, 3.09, -2.297]],
 "forces": [[-0.795, 1.617, -1.459], [0.73, 0.978, 0.516], [-0.768, -0.679, -0.366], [-0.839, -1.639, -0.947], [0.542, 0.768, -0.216], [0.275, -0.748, 0.937], [1.035, 2.274, 0.272], [-0.428, -0.435, 0.33], [-2.105, 0.711, -0.794], [1.082, 0.957, -0.252], [0.017, -0.435, -0.66], [0.914, 2.607, 0.059], [0.388, -1.051, 0.973], [-0.758, -1.28, 0.253], [0.581, -0.006, 2.424], [0.051, -0.028, -0.157], [0.331, 1.356, 0.847], [-0.177, -0.917, 0.578], [-0.528, -0.853, 0.268], [0.601, -0.71, 0.754], [0.561, -0.197, -0.121], [0.068, 0.166, 0.481], [-0.149, -0.059, 0.1], [-0.082, 0.026, 0.214], [1.288, -1.347, -0.003], [-0.178, -0.316, 0.3], [-0.519, -0.352, -0.356], [0.084, -0.19, -0.045], [-0.983, -0.451, -1.306], [-0.257, 0.262, -1.384], [-0.089, -0.091, 0.007], [-0.121, -0.332, -0.752], [0.227, 0.393, -0.497]]}